## Effects of one substituent (calculated, gas phase, 298.15 K, from a machine-learned potential, ±0.5 kcal/mol)

### Bond dissociation enthalpy

substituent: molecule | product | bond dissociation enthalpy (kcal/mol)
- H: CCC(C)OC(C)=O | CCC(C)O[C]=O + [CH3] | 93.5
- chloro: CCC(C)OC(=O)CCl | CCC(C)O[C]=O + [CH2]Cl | 87.0
- allyl: C=CCCC(=O)OC(C)CC | [CH2]CC=C + CCC(C)O[C]=O | 93.3
- isopropyl: CCC(C)OC(=O)CC(C)C | CCC(C)O[C]=O + [CH2]C(C)C | 93.4
- cyclobutyl: CCC(C)OC(=O)CC1CCC1 | CCC(C)O[C]=O + [CH2]C1CCC1 | 92.2
- acetamido: CCC(C)OC(=O)CNC(C)=O | CCC(C)O[C]=O + [CH2]NC(C)=O | 87.0

### Deprotonation enthalpy

substituent: molecule | product | deprotonation enthalpy (kcal/mol)
- fluoromethyl: N#CCNC(CF)C(=O)O | N#CCN[C-](CF)C(=O)O | 344.2
- H: N#CCNCC(=O)O | N#CCN[CH-]C(=O)O | 355.7
- methylthio: CSC(NCC#N)C(=O)O | CS[C-](NCC#N)C(=O)O | 348.1
- carbamoyl: N#CCNC(C(N)=O)C(=O)O | N#CCN[C-](C(N)=O)C(=O)O | 329.9
- aminomethyl: N#CCNC(CN)C(=O)O | N#CCN[C-](CN)C(=O)O | 356.8
- 4-cyanophenyl: N#CCNC(C(=O)O)c1ccc(C#N)cc1 | N#CCN[C-](C(=O)O)c1ccc(C#N)cc1 | 330.4